Relaxed molecules: computed positions (Å); atoms in the order of the SMILES, hydrogens last

23
C7H11N3O2
C 1.353 2.498 -1.461
C 0.049 1.947 -0.947
O -1.023 2.474 -1.186
N 0.144 0.818 -0.186
C -1.053 0.101 0.245
N -1.972 0.882 1.038
C -1.788 -0.393 -0.949
N -2.305 -0.868 -1.867
C -0.605 -1.113 1.068
C 0.280 -2.064 0.317
C 1.403 -2.723 0.977
O 1.632 -1.615 0.099
H 1.392 3.561 -1.241
H 2.220 2.000 -1.032
H 1.370 2.378 -2.542
H 1.019 0.318 -0.143
H -1.498 1.191 1.878
H -2.231 1.708 0.508
H -0.076 -0.737 1.945
H -1.505 -1.628 1.401
H -0.157 -2.544 -0.551
H 1.591 -2.517 2.024
H 1.760 -3.672 0.604

Bonds of each atom but hydrogen, with their lengths:
C1: C2 1.506, H13 1.086, H14 1.088, H15 1.088
C2: C1 1.506, O3 1.218, N4 1.365
O3: C2 1.218
N4: C2 1.365, C5 1.460, H16 1.009
C5: N4 1.460, N6 1.443, C7 1.487, C9 1.534
N6: C5 1.443, H17 1.013, H18 1.015
C7: C5 1.487, N8 1.156
N8: C7 1.156
C9: C5 1.534, C10 1.501, H19 1.091, H20 1.089
C10: C9 1.501, C11 1.460, O12 1.441, H21 1.084
C11: C10 1.460, O12 1.432, H22 1.084, H23 1.080
O12: C10 1.441, C11 1.432

Double bond: C2=O3
Triple bond: C7#N8

SMILES: CC(=O)N[C@@](N)(C#N)C[C@@H]1CO1

---

28
C9H14O3S2
C 1.859 -2.886 -0.408
C 1.034 -2.542 0.580
C 0.202 -1.305 0.532
S -1.581 -1.666 0.699
C -2.077 -1.373 -0.975
C -2.229 -0.158 -1.513
C -2.034 1.139 -0.804
C -0.671 1.776 -1.022
C -0.546 3.203 -0.574
O 0.260 1.164 -1.504
S 0.667 -0.156 1.842
C 2.308 0.298 1.376
O 0.710 -0.880 3.078
O -0.148 1.022 1.737
H 2.436 -3.797 -0.363
H 1.966 -2.266 -1.289
H 0.921 -3.161 1.461
H 0.341 -0.755 -0.399
H -2.261 -2.258 -1.568
H -2.504 -0.114 -2.561
H -2.798 1.858 -1.105
H -2.121 1.004 0.277
H -1.175 3.838 -1.200
H 0.488 3.526 -0.648
H -0.894 3.293 0.454
H 2.942 -0.582 1.376
H 2.267 0.768 0.395
H 2.637 1.010 2.130

Bonds of each atom but hydrogen, with their lengths:
C1: C2 1.332, H15 1.079, H16 1.083
C2: C1 1.332, C3 1.492, H17 1.083
C3: C2 1.492, S4 1.827, S11 1.803, H18 1.090
S4: C3 1.827, C5 1.770
C5: S4 1.770, C6 1.337, H19 1.081
C6: C5 1.337, C7 1.491, H20 1.084
C7: C6 1.491, C8 1.520, H21 1.091, H22 1.093
C8: C7 1.520, C9 1.501, O10 1.214
C9: C8 1.501, H23 1.091, H24 1.086, H25 1.089
O10: C8 1.214
S11: C3 1.803, C12 1.765, O13 1.433, O14 1.436
C12: S11 1.765, H26 1.085, H27 1.089, H28 1.088
O13: S11 1.433
O14: S11 1.436

Double bonds: C1=C2, C5=C6, C8=O10, S11=O13, S11=O14

SMILES: C=C[C@@H](S/C=C\CC(C)=O)S(C)(=O)=O

---

28
C9H17NO
C 0.608 -2.862 -0.925
C 0.914 -1.591 -0.673
C -0.040 -0.451 -0.849
O -0.236 0.212 0.405
C -0.951 -0.498 1.324
C -1.106 -0.084 2.581
C -0.496 1.153 3.154
N 0.161 0.834 4.426
C 0.460 0.608 -1.825
C 0.731 -0.004 -3.193
C -0.539 1.751 -1.937
H -0.375 -3.138 -1.286
H 1.326 -3.656 -0.785
H 1.899 -1.325 -0.305
H -1.007 -0.835 -1.202
H -1.402 -1.414 0.963
H -1.711 -0.694 3.237
H 0.167 1.606 2.413
H -1.283 1.880 3.372
H 0.564 1.670 4.829
H 0.927 0.194 4.257
H 1.398 0.995 -1.416
H 1.480 -0.792 -3.151
H -0.184 -0.434 -3.607
H 1.079 0.762 -3.885
H -0.164 2.520 -2.611
H -1.486 1.386 -2.343
H -0.735 2.204 -0.969

Bonds of each atom but hydrogen, with their lengths:
C1: C2 1.331, H12 1.083, H13 1.080
C2: C1 1.331, C3 1.497, H14 1.085
C3: C2 1.497, O4 1.432, C9 1.524, H15 1.099
O4: C3 1.432, C5 1.364
C5: O4 1.364, C6 1.332, H16 1.083
C6: C5 1.332, C7 1.494, H17 1.081
C7: C6 1.494, N8 1.467, H18 1.093, H19 1.093
N8: C7 1.467, H20 1.012, H21 1.012
C9: C3 1.524, C10 1.523, C11 1.522, H22 1.094
C10: C9 1.523, H23 1.088, H24 1.092, H25 1.089
C11: C9 1.522, H26 1.089, H27 1.093, H28 1.087

Double bonds: C1=C2, C5=C6

SMILES: C=C[C@@H](O/C=C\CN)C(C)C

---

14
C5H7FS
C -1.632 2.373 -1.294
S -1.893 0.662 -0.795
C -0.309 0.291 -0.172
C 0.038 -0.914 0.308
C 1.363 -1.187 0.823
C 1.757 -2.362 1.314
F 0.920 -3.412 1.370
H -2.579 2.729 -1.692
H -1.354 2.986 -0.441
H -0.875 2.438 -2.071
H 0.406 1.106 -0.186
H -0.681 -1.723 0.319
H 2.101 -0.396 0.816
H 2.737 -2.589 1.700

Bonds of each atom but hydrogen, with their lengths:
C1: S2 1.801, H8 1.087, H9 1.087, H10 1.087
S2: C1 1.801, C3 1.742
C3: S2 1.742, C4 1.343, H11 1.084
C4: C3 1.343, C5 1.448, H12 1.082
C5: C4 1.448, C6 1.333, H13 1.082
C6: C5 1.333, F7 1.344, H14 1.077
F7: C6 1.344

Double bonds: C3=C4, C5=C6

SMILES: CS/C=C/C=C\F

---

14
C4H7FOS
O 0.477 -0.217 2.075
C 0.146 -0.346 0.706
C -0.225 1.008 0.196
C -1.075 1.233 -0.808
S -1.864 -0.059 -1.702
C 1.324 -0.894 -0.070
F 1.671 -2.130 0.470
H 0.815 -1.068 2.368
H -0.698 -1.036 0.579
H 0.255 1.846 0.682
H -1.287 2.239 -1.137
H -2.801 0.707 -2.267
H 1.073 -1.043 -1.120
H 2.188 -0.239 0.027

Bonds of each atom but hydrogen, with their lengths:
O1: C2 1.414, H8 0.961
C2: O1 1.414, C3 1.494, C6 1.513, H9 1.098
C3: C2 1.494, C4 1.335, H10 1.081
C4: C3 1.335, S5 1.758, H11 1.079
S5: C4 1.758, H12 1.336
C6: C2 1.513, F7 1.393, H13 1.090, H14 1.089
F7: C6 1.393

Double bond: C3=C4

SMILES: O[C@@H](/C=C\S)CF

---

27
C12H11N3O
C -0.128 -4.582 2.124
C 0.457 -3.245 1.766
O 1.567 -2.906 2.104
C -0.415 -2.311 0.948
N -1.641 -2.749 0.656
C -2.386 -1.907 -0.068
C -1.927 -0.674 -0.486
C -0.624 -0.307 -0.123
C -0.010 0.977 -0.499
C -0.710 1.964 -1.197
C -0.109 3.165 -1.536
C 1.220 3.416 -1.183
N 1.844 4.593 -1.569
C 1.925 2.431 -0.484
C 1.320 1.234 -0.148
N 0.124 -1.147 0.602
H -1.037 -4.450 2.708
H 0.608 -5.146 2.688
H -0.417 -5.120 1.223
H -3.385 -2.241 -0.317
H -2.562 -0.032 -1.075
H -1.741 1.813 -1.481
H -0.668 3.915 -2.080
H 1.228 5.369 -1.744
H 2.643 4.856 -1.018
H 2.956 2.610 -0.207
H 1.866 0.478 0.396

Bonds of each atom but hydrogen, with their lengths:
C1: C2 1.503, H17 1.088, H18 1.085, H19 1.088
C2: C1 1.503, O3 1.209, C4 1.517
O3: C2 1.209
C4: C2 1.517, N5 1.334, N16 1.329
N5: C4 1.334, C6 1.337
C6: N5 1.337, C7 1.380, H20 1.082
C7: C6 1.380, C8 1.402, H21 1.078
C8: C7 1.402, C9 1.472, N16 1.338
C9: C8 1.472, C10 1.397, C15 1.399
C10: C9 1.397, C11 1.385, H22 1.080
C11: C10 1.385, C12 1.398, H23 1.082
C12: C11 1.398, N13 1.387, C14 1.399
N13: C12 1.387, H24 1.006, H25 1.006
C14: C12 1.399, C15 1.383, H26 1.082
C15: C9 1.399, C14 1.383, H27 1.080
N16: C4 1.329, C8 1.338

Double bond: C2=O3
Aromatic bonds: C4:N5, C4:N16, N5:C6, C6:C7, C7:C8, C8:N16, C9:C10, C9:C15, C10:C11, C11:C12, C12:C14, C14:C15

SMILES: CC(=O)c1nccc(-c2ccc(N)cc2)n1